Calculated conformers (gas phase, atoms numbered as in the SMILES, hydrogens last, ±0.4 kJ/mol):

**N=C(CCN)OCB(O)O**

conformer: shape | energy above the lowest (kJ/mol)
- 1: N1-C2-C3-C4 107°; C2-C3-C4-N5 179°; C3-C4-N5-H16 58°; N1-C2-O6-C7 -9°; C2-O6-C7-B8 75°; hydrogen bond O9-H···N1 1.86 Å | 0.00
- 2: N1-C2-C3-C4 98°; C2-C3-C4-N5 -63°; C3-C4-N5-H16 -176°; N1-C2-O6-C7 0°; C2-O6-C7-B8 -178° | 11.21
- 3: N1-C2-C3-C4 102°; C2-C3-C4-N5 178°; C3-C4-N5-H16 58°; N1-C2-O6-C7 -1°; C2-O6-C7-B8 179° | 16.64
- 4: N1-C2-C3-C4 79°; C2-C3-C4-N5 59°; C3-C4-N5-H16 -72°; N1-C2-O6-C7 172°; C2-O6-C7-B8 -178° | 33.86

**CN(C=O)CC(N)=O**

- 1: C1-N2-C3-O4 -170°; C1-N2-C5-C6 85°; N2-C5-C6-N7 77°; C5-C6-N7-H15 -10°; hydrogen bond N7-H···O4 2.10 Å | 0.00
- 2: C1-N2-C3-O4 -6°; C1-N2-C5-C6 76°; N2-C5-C6-N7 21°; C5-C6-N7-H15 176° | 10.69
- 3: C1-N2-C3-O4 -5°; C1-N2-C5-C6 -68°; N2-C5-C6-N7 162°; C5-C6-N7-H15 2° | 18.07